Computed geometry (isolated molecules, Å, at the energy minimum):

45
C10H24N4O4P2S
H 0.711 0.574 -2.596
H 0.980 -3.419 1.367
H -0.518 -1.138 3.154
P 0.335 0.950 2.165
H 1.145 -0.776 3.667
H 2.100 2.667 2.011
C -2.030 -2.835 -0.780
N 2.836 2.875 1.337
H 2.520 -0.764 1.410
H -1.522 2.071 -1.198
C -1.432 1.423 2.000
H -3.135 -0.342 -3.940
C -0.194 -0.757 -0.258
H -2.940 -2.250 -0.885
H -1.581 2.093 1.155
O 3.734 0.587 1.449
O 1.678 -1.129 1.096
C 0.266 -3.538 0.560
H -1.927 0.278 -0.003
O -2.053 1.928 -3.749
C 0.276 1.447 -2.094
H -0.199 0.147 4.342
C 0.172 -0.348 3.444
H -0.254 -4.489 0.678
H 0.802 -3.543 -0.390
H -1.476 -2.840 -1.722
S 3.247 1.548 0.502
N -1.309 0.030 -0.757
C -1.979 1.007 -2.955
H 0.223 2.252 -2.823
C 0.879 -0.054 0.630
O 4.062 1.991 -0.584
H -2.101 0.563 1.943
P -1.007 -2.218 0.619
H 0.353 -1.176 -1.112
H 2.610 3.651 0.733
C 1.778 0.816 -0.285
C -1.152 1.157 -1.670
H 2.260 0.109 -0.980
H -2.321 -3.860 -0.546
N -2.568 -0.192 -3.128
H -2.493 -0.875 -2.396
H 1.808 2.507 -1.349
N 1.096 1.894 -0.969
H -1.678 1.978 2.906

Structure: CP(C)[C@H]1N[C@H](C(N)=O)CN[C@@H](S(N)(=O)=O)[C@@]1(O)P(C)C

39
C11H18F2N2O4SSi
O 1.248 -3.026 1.640
H -2.211 -0.297 0.035
N 2.655 1.646 -1.942
F 1.330 0.373 1.123
H -2.266 1.449 -2.638
O -4.272 1.203 -0.059
H 0.898 -0.769 2.885
C 0.023 3.027 0.239
H 0.715 -3.130 -0.744
S 1.347 -1.894 -2.714
C 1.752 1.010 -1.594
H -0.739 3.774 0.466
C -1.985 0.679 0.462
O -3.190 2.442 1.462
C 1.608 -2.604 -1.076
C -3.273 1.422 0.575
H 0.038 -1.030 0.517
H 1.742 -2.713 3.600
H -1.536 0.550 1.448
H 3.114 -2.798 1.137
H 2.400 -3.342 -1.202
Si -0.774 1.613 -0.656
C 0.862 -2.682 2.956
H -4.054 2.873 1.454
H 2.943 -1.063 -0.355
C -1.661 2.221 -2.166
H -0.956 2.604 -2.904
C 0.579 0.280 -1.118
O 0.229 -1.446 3.027
C 0.093 -0.693 -2.201
C 2.027 -1.567 -0.036
H -2.324 3.038 -1.874
C 0.932 -0.530 0.142
H 0.786 3.493 -0.384
N 2.334 -2.161 1.266
H -0.796 -1.222 -1.847
H 0.486 2.713 1.171
H 0.138 -3.439 3.240
F -0.245 -0.003 -3.338

Structure: C[Si](C)(CC(=O)O)[C@]1(C#N)[C@@H](F)SC[C@H](NOCO)[C@H]1F

16
C5H8O2S
C -0.191 0.592 -0.816
H 1.050 -1.102 -0.337
H -0.486 -1.554 -1.100
H -1.199 0.758 -1.204
H 0.791 0.558 -2.712
C -0.631 -0.874 0.985
C -0.331 0.533 1.482
H -1.717 -0.960 0.919
H 1.837 1.003 -1.354
O -0.315 0.921 2.613
H -0.233 -1.473 3.202
C 0.841 1.116 -1.778
H 0.669 2.168 -1.993
C -0.013 -0.866 -0.404
S 0.019 -2.153 2.076
O -0.090 1.334 0.422

Structure: C[C@H]1C[C@@H](S)C(=O)O1

29
C10H11F3N4O
H 0.599 -1.932 -1.157
N -1.681 1.669 -0.349
H 2.531 -0.631 0.812
F -0.207 3.248 1.516
C -1.908 1.249 -2.572
C 1.467 -1.316 -0.922
C 1.392 -0.010 -1.723
H 1.576 -0.210 -2.776
H 1.680 -2.149 1.032
N -0.697 0.699 -2.729
H 0.777 -0.352 2.374
H 1.370 1.403 0.604
C -0.854 -1.103 1.289
C 0.478 -0.407 1.323
C -0.465 1.153 -0.426
H -2.539 1.313 -3.447
F -1.243 1.636 2.511
H -1.739 -0.588 1.650
C 0.358 1.058 0.830
C 0.047 0.641 -1.636
H 2.344 -1.865 -1.267
C -0.094 1.991 1.940
O -2.248 -2.771 0.965
F 0.835 1.991 2.914
H -2.179 -3.663 0.619
N -0.933 -2.301 0.867
N -2.431 1.724 -1.452
H 2.165 0.683 -1.378
C 1.597 -1.156 0.592

Structure: O/N=C/[C@H]1CCCc2ncnnc2[C@H]1C(F)(F)F